**Bonds broken and formed, computed (gas phase, 298.15 K, bond dissociation enthalpies in kJ/mol, from a machine-learned potential, ±2 kJ/mol)**

CSc1nc(S)cs1 + hydrogen fluoride, F → fluoromethane, CF + Sc1csc(S)n1
Broken: C-S in CSc1nc(S)cs1 278.0, F-H in hydrogen fluoride, F 570.3
Formed: C-F in fluoromethane, CF 461.5, S-H in Sc1csc(S)n1 325.5
ΔH = 848.3 - 787.0 = 61.3 kJ/mol

Cc1csc(-c2ccccc2)n1 + hydrogen sulfide, S → methanethiol, CS + c1ccc(-c2nccs2)cc1
Broken: C-C in Cc1csc(-c2ccccc2)n1 447.1, S-H in hydrogen sulfide, S 380.5
Formed: C-S in methanethiol, CS 311.1, C-H in c1ccc(-c2nccs2)cc1 478.2
ΔH = 827.6 - 789.3 = 38.3 kJ/mol